## Enthalpies of isomers, computed (isolated molecules, 298.15 K)

### C8H7BF3NO2 (±0.7 kcal/mol)

isomer,enthalpy above the lowest of these (kcal/mol)
O=[N+]([O-])BCc1ccc(C(F)(F)F)cc1,0.0
O=[N+]([O-])c1ccc(BCC(F)(F)F)cc1,5.4

### C13H15PS (±0.7 kcal/mol)

isomer,enthalpy above the lowest of these (kcal/mol)
CP(C)c1ccc(Cc2ccccc2)s1,0.0
CP(C)[C@@H](c1ccccc1)c1cccs1,1.8

### C12H12O3 (±0.2 kcal/mol)

isomer,enthalpy above the lowest of these (kcal/mol)
CC(=O)C/C=C/c1cccc(C(=O)O)c1,0.0
CC(=O)C/C=C\c1cccc(C(=O)O)c1,1.1

### C15H18F2N4SSi (±0.3 kcal/mol)

isomer,enthalpy above the lowest of these (kcal/mol)
C[Si@@](CC(F)F)(c1nnsn1)[C@H](C#N)CCCc1ccccc1,0.0
C[Si@@](CC(F)F)(c1nnsn1)[C@@H](C#N)CCCc1ccccc1,1.1